Computed reaction energies (gas phase, 298.15 K, from a machine-learned potential, ±2 kJ/mol):

reaction: type, ΔH (kJ/mol)
CNC + O=C(O)C1CC1 → CN(C)C(=O)C1CC1 + O: reverse of the hydrolysis of the C(=O)-N bond, -20
CC1CC1 + CN(C)C=O → CN(C)C(=O)C1CC1 + C: reverse of the exchange of groups with methane, -30